## Computed reaction enthalpies from bond strengths (gas phase, 298.15 K, bond dissociation enthalpies in kJ/mol, ±3 kJ/mol)

COC(=O)CC#CCc1ccccc1 + N → Nc1ccccc1 + CC#CCC(=O)OC
Broken: C-C in COC(=O)CC#CCc1ccccc1 379, N-H in N 449
Formed: C-N in Nc1ccccc1 435, C-H in CC#CCC(=O)OC 382
ΔH = 828 - 817 = 11 kJ/mol